Proton affinities, calculated (isolated molecules, 298.15 K, ±1.8 kJ/mol)

CN(CS)[N+](=O)[O-]:

ion formed: atom | proton affinity (kJ/mol)
C[NH+](CS)[N+](=O)[O-]: N | 795.4
CN(C[SH2+])[N+](=O)[O-]: S | 758.4

CN(C[N+](=O)[O-])[N+](=O)[O-]:

C[NH+](C[N+](=O)[O-])[N+](=O)[O-]: N | 751.0

CN(C[SiH3])[N+](=O)[O-]:

C[NH+](C[SiH3])[N+](=O)[O-]: N | 823.4

COCN(C)[N+](=O)[O-]:

COC[NH+](C)[N+](=O)[O-]: N | 812.5
C[OH+]CN(C)[N+](=O)[O-]: O | 800.3

C#CCCN=C=N:

C#CCCN=C=[NH2+]: N | 878.9
C#CCC[NH+]=C=N: N | 859.4

C#CCN=C=N:

C#CCN=C=[NH2+]: N | 858.1
C#CC[NH+]=C=N: N | 842.0

C=CCCN=C=N:

C=CCCN=C=[NH2+]: N | 888.3
C=CCC[NH+]=C=N: N | 868.8

C=CCN=C=N:

C=CCN=C=[NH2+]: N | 879.8
C=CC[NH+]=C=N: N | 855.4